A relaxed molecule, calculated positions (bohr). Atoms in the order of the SMILES, hydrogens last

CC(=O)NC(=O)C[SiH3]

17
CC(=O)NC(=O)C[SiH3]
C -1.269 4.988 0.687
C -0.760 2.319 -0.160
O 0.169 1.808 -2.194
N -1.431 0.516 1.602
C -1.244 -2.130 1.479
O -1.762 -3.321 3.363
C -0.409 -3.290 -0.945
Si 3.099 -2.852 -1.520
H -3.269 5.243 1.097
H -0.207 5.402 2.401
H -0.698 6.270 -0.804
H -2.068 1.118 3.295
H -1.382 -2.420 -2.531
H -0.857 -5.294 -0.831
H 3.583 -2.278 -4.195
H 4.389 -5.238 -0.862
H 4.114 -0.845 0.122

Bonds of each atom but hydrogen, with their lengths:
C1: C2 2.846, H9 2.057, H10 2.058, H11 2.048
C2: C1 2.846, O3 2.294, N4 2.609
O3: C2 2.294
N4: C2 2.609, C5 2.655, H12 1.906
C5: N4 2.655, O6 2.288, C7 2.814
O6: C5 2.288
C7: C5 2.814, Si8 3.582, H13 2.054, H14 2.057
Si8: C7 3.582, H15 2.778, H16 2.791, H17 2.785